**Calculated reaction energies (isolated molecules, 298.15 K, machine-learned potential, ±0.03 eV)**

reaction: type | ΔH (eV)
CS(=O)(=O)CC(=O)NCC1CC1 + hydrogen ([H][H]) → CCCCNC(=O)CS(C)(=O)=O: opening of the three-membered ring with hydrogen | -1.550